# Bond lengths and angles, calculated (isolated molecules, atoms numbered as in the SMILES, hydrogens last)

## CC(=O)N[C@@H]1C[C@H](C)CCS1

| bond | length (Å) |
| --- | --- |
| C1-C2 | 1.508 |
| C2=O3 | 1.216 |
| C2-N4 | 1.366 |
| N4-C5 | 1.438 |
| C5-C6 | 1.520 |
| C6-C7 | 1.527 |
| C7-C8 | 1.522 |
| C7-C9 | 1.526 |
| C9-C10 | 1.519 |
| C10-S11 | 1.808 |
| S11-C5 | 1.823 |
| C1-H12 | 1.086 |
| C1-H13 | 1.089 |
| C1-H14 | 1.088 |
| N4-H15 | 1.005 |
| C5-H16 | 1.090 |
| C6-H17 | 1.093 |
| C6-H18 | 1.095 |
| C7-H19 | 1.096 |
| C8-H20 | 1.090 |
| C8-H21 | 1.090 |
| C8-H22 | 1.091 |
| C9-H23 | 1.093 |
| C9-H24 | 1.093 |
| C10-H25 | 1.089 |
| C10-H26 | 1.092 |

| angle | value (degrees) |
| --- | --- |
| C1-C2-O3 | 122.3 |
| C1-C2-N4 | 115.0 |
| O3-C2-N4 | 122.7 |
| C2-N4-C5 | 122.5 |
| N4-C5-C6 | 111.6 |
| N4-C5-S11 | 107.6 |
| C6-C5-S11 | 111.8 |
| C5-C6-C7 | 113.7 |
| C6-C7-C8 | 110.1 |
| C6-C7-C9 | 111.9 |
| C8-C7-C9 | 110.7 |
| C7-C9-C10 | 112.9 |
| C9-C10-S11 | 112.7 |
| C10-S11-C5 | 97.9 |

## CC(=O)N[C@@H]1C[C@@H](/C=N\O)[C@@H](C)c2nonc21

| bond | length (Å) |
| --- | --- |
| C1-C2 | 1.507 |
| C2=O3 | 1.218 |
| C2-N4 | 1.363 |
| N4-C5 | 1.449 |
| C5-C6 | 1.534 |
| C6-C7 | 1.542 |
| C7-C8 | 1.503 |
| C8=N9 | 1.276 |
| N9-O10 | 1.401 |
| C7-C11 | 1.541 |
| C11-C12 | 1.523 |
| C11-C13 | 1.496 |
| C13:N14 | 1.302 |
| N14:O15 | 1.374 |
| O15:N16 | 1.371 |
| N16:C17 | 1.300 |
| C17-C5 | 1.493 |
| C17:C13 | 1.422 |
| C1-H18 | 1.088 |
| C1-H19 | 1.088 |
| C1-H20 | 1.087 |
| N4-H21 | 1.005 |
| C5-H22 | 1.094 |
| C6-H23 | 1.093 |
| C6-H24 | 1.087 |
| C7-H25 | 1.090 |
| C8-H26 | 1.084 |
| O10-H27 | 0.960 |
| C11-H28 | 1.094 |
| C12-H29 | 1.089 |
| C12-H30 | 1.088 |
| C12-H31 | 1.089 |

| angle | value (degrees) |
| --- | --- |
| C1-C2-O3 | 122.6 |
| C1-C2-N4 | 115.7 |
| O3-C2-N4 | 121.7 |
| C2-N4-C5 | 120.0 |
| N4-C5-C6 | 113.2 |
| N4-C5-C17 | 110.1 |
| C6-C5-C17 | 108.2 |
| C5-C6-C7 | 111.8 |
| C6-C7-C8 | 110.6 |
| C6-C7-C11 | 110.8 |
| C8-C7-C11 | 111.5 |
| C7-C8-N9 | 126.3 |
| C8-N9-O10 | 111.2 |
| C7-C11-C12 | 114.0 |